**Calculated vibrations (gas phase, harmonic)**

C=CC#C[C@]1(C=C)C[C@](O)(C#N)[C@@H](C)[C@@H](Cl)[C@@H]1Sc1nnsn1, C15H15ClN4OS2:

Frequencies (harmonic, cm-1): 23, 25, 29, 45, 49, 65, 72, 86, 97, 124, 138, 159, 176, 180, 196, 207, 223, 229, 247, 256, 271, 283, 304, 312, 346, 360, 373, 394, 406, 435, 468, 482, 499, 535, 551, 574, 597, 609, 630, 644, 690, 693, 701, 714, 757, 808, 814, 829, 863, 880, 934, 936, 948, 957, 984, 992, 1005, 1008, 1019, 1033, 1035, 1083, 1098, 1110, 1126, 1141, 1160, 1170, 1179, 1213, 1242, 1268, 1279, 1292, 1308, 1315, 1318, 1343, 1352, 1371, 1393, 1408, 1422, 1432, 1444, 1452, 1484, 1509, 1512, 1660, 1691, 2278, 2293, 3044, 3062, 3070, 3084, 3106, 3125, 3139, 3140, 3153, 3156, 3159, 3170, 3248, 3257, 3809
Zero-point energy: 174.9 kcal/mol
Entropy at 298.15 K (vibrations below 60 cm^-1 counted as 60): 682.5 J/(mol K)
Rotational constants (GHz): 0.299, 0.161, 0.134

C#C[C@H]1C=CCC[C@@H]1C(F)(F)F, C9H9F3:

Frequencies (harmonic, cm-1): 43, 75, 124, 140, 192, 227, 267, 308, 364, 373, 434, 457, 523, 557, 575, 589, 647, 660, 669, 698, 750, 847, 884, 919, 953, 984, 1000, 1036, 1068, 1103, 1116, 1152, 1185, 1224, 1231, 1272, 1286, 1296, 1318, 1346, 1381, 1385, 1420, 1427, 1488, 1504, 1708, 2176, 3021, 3025, 3050, 3068, 3078, 3113, 3166, 3189, 3464
Zero-point energy: 100.9 kcal/mol
Entropy at 298.15 K (vibrations below 60 cm^-1 counted as 60): 428.5 J/(mol K)
Rotational constants (GHz): 1.195, 0.888, 0.586

CN(c1ccccc1)c1ccc2ccccc2n1, C16H14N2:

Frequencies (harmonic, cm-1): 30, 42, 70, 92, 135, 166, 190, 202, 263, 290, 327, 354, 403, 418, 440, 480, 491, 530, 553, 561, 582, 624, 630, 689, 696, 714, 766, 780, 785, 795, 823, 836, 854, 882, 930, 938, 967, 974, 988, 992, 997, 1004, 1019, 1039, 1046, 1090, 1104, 1138, 1147, 1160, 1166, 1170, 1174, 1192, 1236, 1276, 1303, 1312, 1347, 1355, 1373, 1398, 1428, 1453, 1465, 1486, 1488, 1505, 1525, 1540, 1547, 1606, 1631, 1645, 1655, 1668, 3027, 3116, 3159, 3172, 3177, 3180, 3184, 3185, 3194, 3200, 3201, 3209, 3210, 3214
Zero-point energy: 163.5 kcal/mol
Entropy at 298.15 K (vibrations below 60 cm^-1 counted as 60): 496.4 J/(mol K)
Rotational constants (GHz): 1.291, 0.216, 0.196

C=C(C)C/N=C/Cl, C5H8ClN:

Frequencies (harmonic, cm-1): 54, 70, 157, 180, 272, 291, 386, 409, 450, 577, 726, 824, 880, 918, 922, 984, 992, 1038, 1069, 1086, 1242, 1317, 1327, 1370, 1417, 1456, 1482, 1494, 1505, 1684, 1711, 3004, 3036, 3065, 3100, 3104, 3136, 3144, 3233
Zero-point energy: 75.9 kcal/mol
Entropy at 298.15 K (vibrations below 60 cm^-1 counted as 60): 377.8 J/(mol K)
Rotational constants (GHz): 5.395, 0.870, 0.828

C=C(C)C/N=C\Cl, C5H8ClN:

Frequencies (harmonic, cm-1): 25, 92, 125, 181, 241, 375, 402, 453, 490, 587, 712, 742, 856, 888, 930, 975, 980, 1009, 1051, 1079, 1269, 1272, 1324, 1408, 1419, 1443, 1458, 1490, 1500, 1704, 1720, 3001, 3027, 3036, 3084, 3132, 3155, 3203, 3254
Zero-point energy: 75.9 kcal/mol
Entropy at 298.15 K (vibrations below 60 cm^-1 counted as 60): 375.1 J/(mol K)
Rotational constants (GHz): 5.423, 0.969, 0.830